Calculated tautomers (isolated molecules, 298.15 K, ±0.3 to 0.9 kcal/mol)

{"tautomer_a": "C=C(O)CC1C=CCC=C1", "tautomer_b": "CC(=O)CC1C=CCC=C1", "delta_h_a_to_b_kcal_per_mol": -11.8, "delta_g_a_to_b_kcal_per_mol": -12.4}
{"tautomer_a": "CC(O)=CC1C=CCC=C1", "tautomer_b": "CC(=O)CC1C=CCC=C1", "delta_h_a_to_b_kcal_per_mol": -10.0, "delta_g_a_to_b_kcal_per_mol": -10.7}
{"tautomer_a": "Brc1nc[nH]n1", "tautomer_b": "Brc1nnc[nH]1", "delta_h_a_to_b_kcal_per_mol": 6.0, "delta_g_a_to_b_kcal_per_mol": 5.9}
{"tautomer_a": "Brc1ncn[nH]1", "tautomer_b": "Brc1nnc[nH]1", "delta_h_a_to_b_kcal_per_mol": 6.0, "delta_g_a_to_b_kcal_per_mol": 6.0}
{"tautomer_a": "CC#CC=C(O)CCO", "tautomer_b": "CC#CCC(=O)CCO", "delta_h_a_to_b_kcal_per_mol": -4.2, "delta_g_a_to_b_kcal_per_mol": -4.6}
{"tautomer_a": "CC#CCC(O)=CCO", "tautomer_b": "CC#CCC(=O)CCO", "delta_h_a_to_b_kcal_per_mol": -9.7, "delta_g_a_to_b_kcal_per_mol": -10.0}
{"tautomer_a": "CC(=Nc1ccc(CN)cc1)N=C(O)C1(F)NC1F", "tautomer_b": "CC(=Nc1ccc(CN)cc1)NC(=O)C1(F)NC1F", "delta_h_a_to_b_kcal_per_mol": -7.5, "delta_g_a_to_b_kcal_per_mol": -7.5}
{"tautomer_a": "CC(=NC(=O)C1(F)NC1F)Nc1ccc(CN)cc1", "tautomer_b": "CC(=Nc1ccc(CN)cc1)NC(=O)C1(F)NC1F", "delta_h_a_to_b_kcal_per_mol": -4.3, "delta_g_a_to_b_kcal_per_mol": -4.2}
{"tautomer_a": "CC(O)C(=O)P(C)C", "tautomer_b": "CC(=O)C(O)P(C)C", "delta_h_a_to_b_kcal_per_mol": -4.9, "delta_g_a_to_b_kcal_per_mol": -5.3}
{"tautomer_a": "CC(O)=C(O)P(C)C", "tautomer_b": "CC(=O)C(O)P(C)C", "delta_h_a_to_b_kcal_per_mol": -9.7, "delta_g_a_to_b_kcal_per_mol": -9.7}
{"tautomer_a": "C=C(O)C(O)P(C)C", "tautomer_b": "CC(=O)C(O)P(C)C", "delta_h_a_to_b_kcal_per_mol": -14.6, "delta_g_a_to_b_kcal_per_mol": -15.8}
{"tautomer_a": "C=C(O)Oc1ccc(CF)cc1", "tautomer_b": "CC(=O)Oc1ccc(CF)cc1", "delta_h_a_to_b_kcal_per_mol": -24.4, "delta_g_a_to_b_kcal_per_mol": -24.8}
{"tautomer_a": "O=NCc1nnoc1CCC12CCCCC1NCCC2", "tautomer_b": "ON=Cc1nnoc1CCC12CCCCC1NCCC2", "delta_h_a_to_b_kcal_per_mol": -18.6, "delta_g_a_to_b_kcal_per_mol": -18.0}
{"tautomer_a": "C=C(O)OCN(C)C(=O)CCC", "tautomer_b": "CCCC(=O)N(C)COC(C)=O", "delta_h_a_to_b_kcal_per_mol": -24.2, "delta_g_a_to_b_kcal_per_mol": -25.6}
{"tautomer_a": "C=C(O)OCN(C)C(O)=CCC", "tautomer_b": "CCCC(=O)N(C)COC(C)=O", "delta_h_a_to_b_kcal_per_mol": -48.7, "delta_g_a_to_b_kcal_per_mol": -49.6}
{"tautomer_a": "CCC=C(O)N(C)COC(C)=O", "tautomer_b": "CCCC(=O)N(C)COC(C)=O", "delta_h_a_to_b_kcal_per_mol": -19.9, "delta_g_a_to_b_kcal_per_mol": -21.2}
{"tautomer_a": "NC(C(O)=NCF)=C1C=CNC=C1", "tautomer_b": "NC(C(=O)NCF)c1ccncc1", "delta_h_a_to_b_kcal_per_mol": -26.8, "delta_g_a_to_b_kcal_per_mol": -26.6}
{"tautomer_a": "NC(C(O)=NCF)c1ccncc1", "tautomer_b": "NC(C(=O)NCF)c1ccncc1", "delta_h_a_to_b_kcal_per_mol": -15.0, "delta_g_a_to_b_kcal_per_mol": -15.0}
{"tautomer_a": "NC(C(=O)NCF)=C1C=CNC=C1", "tautomer_b": "NC(C(=O)NCF)c1ccncc1", "delta_h_a_to_b_kcal_per_mol": -12.1, "delta_g_a_to_b_kcal_per_mol": -12.0}
{"tautomer_a": "N=C(c1ccncc1)C(O)NCF", "tautomer_b": "NC(C(=O)NCF)c1ccncc1", "delta_h_a_to_b_kcal_per_mol": -19.6, "delta_g_a_to_b_kcal_per_mol": -20.0}
{"tautomer_a": "N=CC(O)NCF", "tautomer_b": "NCC(=O)NCF", "delta_h_a_to_b_kcal_per_mol": -22.0, "delta_g_a_to_b_kcal_per_mol": -22.3}
{"tautomer_a": "NCC(O)=NCF", "tautomer_b": "NCC(=O)NCF", "delta_h_a_to_b_kcal_per_mol": -13.7, "delta_g_a_to_b_kcal_per_mol": -13.9}
{"tautomer_a": "NC=C(O)NCF", "tautomer_b": "NCC(=O)NCF", "delta_h_a_to_b_kcal_per_mol": -20.0, "delta_g_a_to_b_kcal_per_mol": -20.5}
{"tautomer_a": "CS(=O)(=O)COC(O)=C[N+](=O)[O-]", "tautomer_b": "CS(=O)(=O)COC(=O)C[N+](=O)[O-]", "delta_h_a_to_b_kcal_per_mol": -12.0, "delta_g_a_to_b_kcal_per_mol": -13.2}
{"tautomer_a": "CS(=O)(=O)COC(=O)C=[N+]([O-])O", "tautomer_b": "CS(=O)(=O)COC(=O)C[N+](=O)[O-]", "delta_h_a_to_b_kcal_per_mol": -6.3, "delta_g_a_to_b_kcal_per_mol": -7.3}
{"tautomer_a": "CS(=O)(=O)COC(O)=C=[N+]([O-])O", "tautomer_b": "CS(=O)(=O)COC(=O)C[N+](=O)[O-]", "delta_h_a_to_b_kcal_per_mol": -58.5, "delta_g_a_to_b_kcal_per_mol": -58.5}